# Interaction energies (calculated, isolated molecules, molecules kept rigid in the shapes that they have in contact, zero with the same shapes far apart, machine-learned potential, ±0.1 kcal/mol)

## OC/C(O)=N/O and ethylene, C=C, H···C

distance (Å): energy (kcal/mol)
- 1.93: -1.8
- 2.13: -3.8
- 2.33: -4.3
- 2.53: -4.0
- 2.73: -3.5
- 3.03: -2.6
- 3.33: -1.9
- 3.83: -1.1
- 4.33: -0.7
- 5.33: -0.3
- 6.33: -0.1
- 8.33: 0.0

## CSCC(=O)S and aniline, Nc1ccccc1, S···C

- 2.95: -3.9
- 3.15: -6.5
- 3.35: -7.1
- 3.55: -6.7
- 3.75: -6.0
- 4.05: -4.7
- 4.35: -3.6
- 4.85: -2.2
- 5.35: -1.3
- 6.35: -0.6
- 7.35: -0.3
- 9.35: -0.1